## Enthalpies of homolysis (computed, gas phase, 298.15 K, ±0.5 kcal/mol)

### O=CCC#CCS

bond: radicals formed, enthalpy of homolysis (kcal/mol)
C-C: [C]#CCC=O + [CH2]S, 117.0
C-C: [CH2]C=O + [C]#CCS, 116.6
C-H: O=[C]CC#CCS + hydrogen atom ([H]), 90.0
S-H: O=CCC#CC[S] + hydrogen atom ([H]), 87.6
C-H: O=CCC#C[CH]S + hydrogen atom ([H]), 83.6
C-H: O=C[CH]C#CCS + hydrogen atom ([H]), 82.3
C-C: formyl radical ([CH]=O) + [CH2]C#CCS, 70.6
C-S: [CH2]C#CCC=O + sulfanyl radical ([SH]), 61.7

### O=CCC#CCc1ccccc1

C-C: [CH2]C=O + [C]#CCc1ccccc1, 116.2
C-H: O=CCC#CCc1cc[c]cc1 + hydrogen atom ([H]), 113.0
C-H: O=CCC#CCc1[c]cccc1 + hydrogen atom ([H]), 112.8
C-H: O=CCC#CCc1c[c]ccc1 + hydrogen atom ([H]), 112.7
C-C: [C]#CCC=O + benzyl radical ([CH2]c1ccccc1), 112.1
C-C: [CH2]C#CCC=O + phenyl radical ([c]1ccccc1), 90.7
C-H: O=[C]CC#CCc1ccccc1 + hydrogen atom ([H]), 90.1
C-H: O=C[CH]C#CCc1ccccc1 + hydrogen atom ([H]), 81.8
C-H: O=CCC#C[CH]c1ccccc1 + hydrogen atom ([H]), 78.6
C-C: formyl radical ([CH]=O) + [CH2]C#CCc1ccccc1, 70.6

### O=[N+]([O-])CC#CCBr

C-C: [C]#CC[N+](=O)[O-] + [CH2]Br, 123.0
C-C: [CH2][N+](=O)[O-] + [C]#CCBr, 120.6
C-H: O=[N+]([O-])CC#C[CH]Br + hydrogen atom ([H]), 88.2
C-H: O=[N+]([O-])[CH]C#CCBr + hydrogen atom ([H]), 86.5
C-Br: [CH2]C#CC[N+](=O)[O-] + bromine atom ([Br]), 56.5
C-N: O=[N+][O-] + [CH2]C#CCBr, 44.0

### O=[N+]([O-])CC#CCC1CC1

C-C: [C]#CC[N+](=O)[O-] + [CH2]C1CC1, 124.2
C-C: [CH2][N+](=O)[O-] + [C]#CCC1CC1, 120.7
C-H: O=[N+]([O-])CC#CCC1[CH]C1 + hydrogen atom ([H]), 109.0
C-H: O=[N+]([O-])CC#CC[C]1CC1 + hydrogen atom ([H]), 106.3
C-C: [CH2]C#CC[N+](=O)[O-] + [CH]1CC1, 88.2
C-H: O=[N+]([O-])CC#C[CH]C1CC1 + hydrogen atom ([H]), 86.0
C-H: O=[N+]([O-])[CH]C#CCC1CC1 + hydrogen atom ([H]), 85.5
C-N: O=[N+][O-] + [CH2]C#CCC1CC1, 45.7

### O=[N+]([O-])CC#CCCO

C-C: [C]#CC[N+](=O)[O-] + [CH2]CO, 129.5
C-C: [CH2][N+](=O)[O-] + [C]#CCCO, 121.7
O-H: [O]CCC#CC[N+](=O)[O-] + hydrogen atom ([H]), 107.7
C-H: O=[N+]([O-])CC#CC[CH]O + hydrogen atom ([H]), 98.6
C-O: [CH2]CC#CC[N+](=O)[O-] + hydroxyl radical ([OH]), 97.5
C-H: O=[N+]([O-])CC#C[CH]CO + hydrogen atom ([H]), 91.2
C-H: O=[N+]([O-])[CH]C#CCCO + hydrogen atom ([H]), 86.5
C-C: [CH2]C#CC[N+](=O)[O-] + [CH2]O, 78.6
C-N: O=[N+][O-] + [CH2]C#CCCO, 47.1

### O=[N+]([O-])CC#CCCc1ccccc1

C-C: [C]#CC[N+](=O)[O-] + [CH2]Cc1ccccc1, 128.9
C-C: [CH2][N+](=O)[O-] + [C]#CCCc1ccccc1, 121.9
C-H: O=[N+]([O-])CC#CCCc1cc[c]cc1 + hydrogen atom ([H]), 112.9
C-H: O=[N+]([O-])CC#CCCc1c[c]ccc1 + hydrogen atom ([H]), 112.5
C-H: O=[N+]([O-])CC#CCCc1[c]cccc1 + hydrogen atom ([H]), 112.3
C-C: [CH2]CC#CC[N+](=O)[O-] + phenyl radical ([c]1ccccc1), 105.1
C-H: O=[N+]([O-])CC#CC[CH]c1ccccc1 + hydrogen atom ([H]), 90.7
C-H: O=[N+]([O-])CC#C[CH]Cc1ccccc1 + hydrogen atom ([H]), 89.7
C-H: O=[N+]([O-])[CH]C#CCCc1ccccc1 + hydrogen atom ([H]), 86.0
C-C: [CH2]C#CC[N+](=O)[O-] + benzyl radical ([CH2]c1ccccc1), 68.6
C-N: O=[N+][O-] + [CH2]C#CCCc1ccccc1, 47.0

### O=[N+]([O-])CC#CC[N+](=O)[O-]

C-C: [CH2][N+](=O)[O-] + [C]#CC[N+](=O)[O-], 122.1
C-H: O=[N+]([O-])[CH]C#CC[N+](=O)[O-] + hydrogen atom ([H]), 88.4
C-N: O=[N+][O-] + [CH2]C#CC[N+](=O)[O-], 45.5

### OCC#CCBr

C-C: [C]#CCO + [CH2]Br, 122.0
C-C: [CH2]O + [C]#CCBr, 120.4
O-H: [O]CC#CCBr + hydrogen atom ([H]), 106.4
C-H: OCC#C[CH]Br + hydrogen atom ([H]), 88.2
C-H: O[CH]C#CCBr + hydrogen atom ([H]), 82.5
C-O: hydroxyl radical ([OH]) + [CH2]C#CCBr, 80.1
C-Br: [CH2]C#CCO + bromine atom ([Br]), 56.9